Calculated conformers (isolated molecules, atoms numbered as in the SMILES, hydrogens last, from a machine-learned potential, ±0.004 eV):

**N#CC1CCN(c2ccccc2)CC1**

conformer: shape, relative energy (eV)
1: C5-N6-C7-C8 -61°, 0.000
2: C5-N6-C7-C8 6°, 0.057
3: C5-N6-C7-C8 140°, 0.218
4: C5-N6-C7-C8 -151°, 0.228
5: C5-N6-C7-C8 -20°, 0.233

**CN(C[N+](=O)[O-])C(=O)CCl**

1: C1-N2-C3-N4 -78°; N2-C3-N4-O5 178°; C1-N2-C7-O8 167°; N2-C7-C9-Cl10 -70°, 0.000
2: C1-N2-C3-N4 78°; N2-C3-N4-O5 -159°; C1-N2-C7-O8 7°; N2-C7-C9-Cl10 -64°, 0.010
3: C1-N2-C3-N4 -79°; N2-C3-N4-O5 -1°; C1-N2-C7-O8 169°; N2-C7-C9-Cl10 74°, 0.035
4: C1-N2-C3-N4 -77°; N2-C3-N4-O5 178°; C1-N2-C7-O8 167°; N2-C7-C9-Cl10 -178°, 0.083

**CC(=O)N/C=C/C=O**

1: C1-C2-N4-C5 179°; C2-N4-C5-C6 180°; C5-C6-C7-O8 -180°, 0.000
2: C1-C2-N4-C5 0°; C2-N4-C5-C6 180°; C5-C6-C7-O8 180°, 0.060
3: C1-C2-N4-C5 0°; C2-N4-C5-C6 180°; C5-C6-C7-O8 0°, 0.095
4: C1-C2-N4-C5 178°; C2-N4-C5-C6 1°; C5-C6-C7-O8 -179°, 0.104
5: C1-C2-N4-C5 178°; C2-N4-C5-C6 180°; C5-C6-C7-O8 0°, 0.105